Computed conformers (isolated molecules, atoms numbered as in the SMILES, hydrogens last, ±0.4 kJ/mol)

**OCC[C@H]1C=C(Br)C1**

conformer: shape | energy above the lowest (kJ/mol)
1: H9-O1-C2-C3 -179°; O1-C2-C3-C4 -63°; C2-C3-C4-C5 -172° | 0.0
2: H9-O1-C2-C3 179°; O1-C2-C3-C4 63°; C2-C3-C4-C5 -179° | 0.7
3: H9-O1-C2-C3 -178°; O1-C2-C3-C4 -62°; C2-C3-C4-C5 77° | 0.7
4: H9-O1-C2-C3 -65°; O1-C2-C3-C4 -63°; C2-C3-C4-C5 73° | 1.0
5: H9-O1-C2-C3 -75°; O1-C2-C3-C4 73°; C2-C3-C4-C5 -45° | 2.5

**OCC[C@H]1C=C(F)C1**

1: H9-O1-C2-C3 -179°; O1-C2-C3-C4 -63°; C2-C3-C4-C5 -173° | 0.0
2: H9-O1-C2-C3 180°; O1-C2-C3-C4 63°; C2-C3-C4-C5 -179° | 0.3
3: H9-O1-C2-C3 -67°; O1-C2-C3-C4 -62°; C2-C3-C4-C5 -174° | 1.0
4: H9-O1-C2-C3 -63°; O1-C2-C3-C4 -63°; C2-C3-C4-C5 73° | 1.2
5: H9-O1-C2-C3 180°; O1-C2-C3-C4 179°; C2-C3-C4-C5 70° | 2.0

**OCC[C@H]1C=C(OC(F)(F)F)C1**

1: H13-O1-C2-C3 180°; O1-C2-C3-C4 62°; C2-C3-C4-C5 70°; C5-C6-O7-C8 2°; C6-O7-C8-F9 180° | 0.0
2: H13-O1-C2-C3 179°; O1-C2-C3-C4 63°; C2-C3-C4-C5 -179°; C5-C6-O7-C8 1°; C6-O7-C8-F9 -61° | 0.2
3: H13-O1-C2-C3 -180°; O1-C2-C3-C4 -63°; C2-C3-C4-C5 -173°; C5-C6-O7-C8 1°; C6-O7-C8-F9 -60° | 0.3
4: H13-O1-C2-C3 -177°; O1-C2-C3-C4 -62°; C2-C3-C4-C5 77°; C5-C6-O7-C8 -1°; C6-O7-C8-F9 -61° | 1.1
5: H13-O1-C2-C3 -64°; O1-C2-C3-C4 -63°; C2-C3-C4-C5 72°; C5-C6-O7-C8 0°; C6-O7-C8-F9 -60° | 1.3